**Conformers (calculated, isolated molecules, atoms numbered as in the SMILES, hydrogens last, machine-learned potential, ±0.4 kJ/mol)**

CN(/C=C/Br)CB(O)O:

conformer,shape,ΔE (kJ/mol)
1,C1-N2-C3-C4 4°; C1-N2-C6-B7 70°; N2-C6-B7-O8 -158°; C6-B7-O8-H17 -177°; C6-B7-O9-H18 2°,0.0
2,C1-N2-C3-C4 -154°; C1-N2-C6-B7 73°; N2-C6-B7-O8 -154°; C6-B7-O8-H17 -177°; C6-B7-O9-H18 8°,0.3
3,C1-N2-C3-C4 -7°; C1-N2-C6-B7 -68°; N2-C6-B7-O8 179°; C6-B7-O8-H17 179°; C6-B7-O9-H18 -178°,20.6

CN(/C=C\Br)CC(C)(C)C:

conformer,shape,ΔE (kJ/mol)
1,C1-N2-C3-C4 -23°; C1-N2-C6-C7 93°; N2-C6-C7-C8 -60°,0.0
2,C1-N2-C3-C4 -50°; C1-N2-C6-C7 112°; N2-C6-C7-C8 61°,2.8
3,C1-N2-C3-C4 -158°; C1-N2-C6-C7 -100°; N2-C6-C7-C8 -59°,5.7

CN(/C=C/Br)CCCO:

conformer,shape,ΔE (kJ/mol)
1,C1-N2-C3-C4 -7°; C1-N2-C6-C7 72°; N2-C6-C7-C8 60°; C6-C7-C8-O9 -70°; C7-C8-O9-H21 53°,0.0
2,C1-N2-C3-C4 6°; C1-N2-C6-C7 63°; N2-C6-C7-C8 58°; C6-C7-C8-O9 59°; C7-C8-O9-H21 -171°,0.3
3,C1-N2-C3-C4 6°; C1-N2-C6-C7 69°; N2-C6-C7-C8 179°; C6-C7-C8-O9 63°; C7-C8-O9-H21 180°,4.7
4,C1-N2-C3-C4 142°; C1-N2-C6-C7 144°; N2-C6-C7-C8 -64°; C6-C7-C8-O9 70°; C7-C8-O9-H21 -41°,5.5
5,C1-N2-C3-C4 6°; C1-N2-C6-C7 -114°; N2-C6-C7-C8 59°; C6-C7-C8-O9 59°; C7-C8-O9-H21 177°,7.8

CN(/C=C\Br)CCCO:

conformer,shape,ΔE (kJ/mol)
1,C1-N2-C3-C4 -162°; C1-N2-C6-C7 70°; N2-C6-C7-C8 61°; C6-C7-C8-O9 -69°; C7-C8-O9-H21 54°,0.0
2,C1-N2-C3-C4 2°; C1-N2-C6-C7 66°; N2-C6-C7-C8 60°; C6-C7-C8-O9 59°; C7-C8-O9-H21 -176°,3.0
3,C1-N2-C3-C4 -164°; C1-N2-C6-C7 77°; N2-C6-C7-C8 176°; C6-C7-C8-O9 63°; C7-C8-O9-H21 -178°,4.9
4,C1-N2-C3-C4 178°; C1-N2-C6-C7 -61°; N2-C6-C7-C8 -63°; C6-C7-C8-O9 -70°; C7-C8-O9-H21 75°,6.5

CN(/C=C/Br)CCF:

conformer,shape,ΔE (kJ/mol)
1,C1-N2-C3-C4 5°; C1-N2-C6-C7 72°; N2-C6-C7-F8 -69°,0.0
2,C1-N2-C3-C4 7°; C1-N2-C6-C7 68°; N2-C6-C7-F8 67°,3.3
3,C1-N2-C3-C4 -158°; C1-N2-C6-C7 76°; N2-C6-C7-F8 -70°,3.8
4,C1-N2-C3-C4 -156°; C1-N2-C6-C7 74°; N2-C6-C7-F8 179°,8.9
5,C1-N2-C3-C4 163°; C1-N2-C6-C7 115°; N2-C6-C7-F8 69°,12.5

CN(/C=C\Br)CCF:

conformer,shape,ΔE (kJ/mol)
1,C1-N2-C3-C4 166°; C1-N2-C6-C7 -81°; N2-C6-C7-F8 69°,0.0
2,C1-N2-C3-C4 -175°; C1-N2-C6-C7 93°; N2-C6-C7-F8 -66°,2.4
3,C1-N2-C3-C4 2°; C1-N2-C6-C7 78°; N2-C6-C7-F8 -67°,5.0
4,C1-N2-C3-C4 -174°; C1-N2-C6-C7 92°; N2-C6-C7-F8 -173°,5.9
5,C1-N2-C3-C4 -149°; C1-N2-C6-C7 -58°; N2-C6-C7-F8 79°,10.0